Reaction enthalpies from bond strengths, calculated (isolated molecules, 298.15 K, bond dissociation enthalpies in kJ/mol, machine-learned potential, ±2 kJ/mol)

NCCCCCCO + OO (hydrogen peroxide) → NCCCCO + OCCO (ethylene glycol)
Broken: C-C in NCCCCCCO 383, O-O in OO (hydrogen peroxide) 210
Formed: C-O in NCCCCO 408, C-O in OCCO (ethylene glycol) 400
ΔH = 593 - 808 = -215 kJ/mol

C#CC1CCCC(C(=O)OC)C1 + O (water) → COC(=O)O + C#CC1CCCCC1 (ethynylcyclohexane)
Broken: C-C in C#CC1CCCC(C(=O)OC)C1 388, O-H in O (water) 496
Formed: C-O in COC(=O)O 468, C-H in C#CC1CCCCC1 (ethynylcyclohexane) 414
ΔH = 884 - 882 = 2 kJ/mol